A distorted molecule: calculated positions (Å), displacements from the relaxed shape (Å), forces (eV/Å, ±0.009) and work on the way back, half of force times distance (eV); atoms in the order of the SMILES, hydrogens last

C[S@@](=O)[C@@H]1C[C@H]1/C=C/Oc1ccccc1

{"atoms": ["C", "S", "O", "C", "C", "C", "C", "C", "O", "C", "C", "C", "C", "C", "C", "H", "H", "H", "H", "H", "H", "H", "H", "H", "H", "H", "H", "H", "H"],
 "positions": [[0.95, 4.31, 3.69], [0.89, 2.56, 3.42], [-0.46, 2.05, 3.97], [0.69, 2.42, 1.67], [-0.68, 2.92, 1.16], [-0.21, 1.37, 1.16], [0.32, 0.84, -0.26], [0.24, -0.53, -0.35], [0.76, -1.06, -1.56], [0.21, -2.24, -2.07], [-1.16, -2.37, -1.67], [-1.66, -3.71, -2.22], [-0.77, -4.54, -3.01], [0.56, -4.07, -3.34], [1.01, -2.85, -2.77], [1.65, 4.66, 3.16], [0.89, 4.5, 4.81], [0.0, 4.63, 3.27], [1.57, 2.87, 1.14], [-1.55, 2.98, 1.72], [-0.65, 3.38, 0.11], [-0.46, 0.65, 1.83], [0.77, 1.39, -0.88], [-0.11, -1.21, 0.43], [-1.71, -1.94, -1.28], [-2.66, -3.94, -2.1], [-1.3, -5.47, -3.46], [1.08, -4.78, -4.11], [2.1, -2.79, -3.01]],
 "displacements": [[0.08, 0.02, -0.01], [0.05, 0.05, -0.07], [0.01, 0.0, -0.05], [0.01, -0.11, -0.04], [-0.01, 0.12, 0.04], [-0.09, -0.03, 0.05], [-0.02, 0.05, -0.11], [-0.06, -0.01, 0.02], [-0.06, 0.01, -0.05], [0.0, -0.04, -0.08], [-0.04, 0.15, 0.05], [-0.01, -0.03, 0.05], [0.11, -0.03, 0.07], [0.12, 0.1, 0.0], [0.02, 0.17, 0.03], [-0.11, -0.04, -0.06], [-0.01, 0.01, 0.04], [0.04, -0.08, 0.0], [0.0, 0.0, -0.05], [-0.07, 0.0, -0.1], [0.06, 0.03, -0.08], [0.1, -0.09, 0.0], [0.04, -0.05, 0.05], [-0.02, 0.01, 0.07], [0.02, -0.08, -0.16], [0.03, -0.01, -0.03], [0.01, -0.06, 0.04], [0.03, 0.02, -0.14], [0.08, -0.05, -0.02]],
 "forces": [[-6.56, -2.42, 4.41], [-1.39, -2.47, 1.91], [1.87, 0.98, -0.65], [-0.2, 3.16, 0.15], [2.08, -2.5, -3.0], [3.03, 2.77, -5.4], [-5.23, -6.98, 8.66], [1.21, 2.35, -2.47], [0.09, 0.6, 1.81], [-6.73, 8.61, 8.06], [16.35, -19.8, -15.4], [3.93, 3.04, 0.19], [-1.03, 0.77, -0.28], [-2.53, -2.7, -0.78], [6.54, -8.53, -7.33], [5.71, 3.0, -3.35], [0.67, -0.3, -1.73], [-0.22, 0.36, 0.0], [-0.8, -0.93, 0.23], [-1.06, 0.82, 1.42], [-0.27, -0.79, 1.95], [-1.47, -1.52, 1.69], [3.21, 4.42, -5.0], [0.0, 0.16, -0.48], [-15.59, 13.93, 11.94], [-1.61, -0.69, 0.28], [1.52, 1.49, 0.67], [-0.34, 1.79, 1.69], [-1.18, 1.36, 0.82]],
 "work": [[0.31], [0.16], [-0.03], [0.18], [0.22], [0.31], [0.6], [0.07], [0.04], [0.49], [2.2], [0.06], [0.08], [0.29], [0.77], [0.27], [0.04], [0.02], [0.01], [0.03], [0.1], [0.01], [0.17], [0.02], [1.67], [0.02], [0.02], [0.11], [0.09]]}

Sum of the work: 8.33 eV. Energy above the relaxed shape: 7.54 eV